Computed conformers (isolated molecules, atoms numbered as in the SMILES, hydrogens last, ±0.4 kJ/mol):

**C=C[C@@H]1CC[C@@H](C(F)F)O1**

conformer	shape	ΔE (kJ/mol)
1	C1-C2-C3-C4 115°; C5-C6-C7-F8 46°	0.0
2	C1-C2-C3-C4 -117°; C5-C6-C7-F8 54°	1.0
3	C1-C2-C3-C4 112°; C5-C6-C7-F8 54°	2.7
4	C1-C2-C3-C4 -125°; C5-C6-C7-F8 47°	4.7
5	C1-C2-C3-C4 116°; C5-C6-C7-F8 -64°	4.9

**C=C[C@@H]1CC[C@H](C(F)F)O1**

conformer	shape	ΔE (kJ/mol)
1	C1-C2-C3-C4 113°; C5-C6-C7-F8 -46°	0.0
2	C1-C2-C3-C4 113°; C5-C6-C7-F8 -49°	1.5
3	C1-C2-C3-C4 -123°; C5-C6-C7-F8 -50°	2.7
4	C1-C2-C3-C4 -18°; C5-C6-C7-F8 72°	3.1
5	C1-C2-C3-C4 115°; C5-C6-C7-F8 65°	3.5

**CC[C@@H]1CC[C@@H](C(N)=O)C1=O**

conformer	shape	ΔE (kJ/mol)
1	C1-C2-C3-C4 -64°; C5-C6-C7-N8 169°; C6-C7-N8-H23 -20°; hydrogen bond N8-H···O11 2.07 Å	0.0
2	C1-C2-C3-C4 58°; C5-C6-C7-N8 169°; C6-C7-N8-H23 -173°; hydrogen bond N8-H···O11 2.07 Å	1.8
3	C1-C2-C3-C4 -165°; C5-C6-C7-N8 170°; C6-C7-N8-H23 -173°; hydrogen bond N8-H···O11 2.08 Å	3.1
4	C1-C2-C3-C4 -72°; C5-C6-C7-N8 175°; C6-C7-N8-H23 -172°; hydrogen bond N8-H···O11 2.20 Å	4.9